Reaction enthalpies from bond strengths, computed (isolated molecules, 298.15 K, bond dissociation enthalpies in kJ/mol, ±1.9 kJ/mol):

[O-][N+]#CC1CC1 + ClCl → Cl + [O-][N+]#CC1(Cl)CC1
Broken: H-C in [O-][N+]#CC1CC1 408.8, Cl-Cl in ClCl 242.0
Formed: H-Cl in Cl 431.1, C-Cl in [O-][N+]#CC1(Cl)CC1 322.2
ΔH = 650.8 - 753.3 = -102.5 kJ/mol